# Enthalpies of isomers, computed (isolated molecules, 298.15 K, ±0.9 kJ/mol)

## C9H15FO

isomer,enthalpy above the lowest of these (kJ/mol)
C=C[C@H](CO)C[C@H](C=C)CF,0
C=C[C@@H](CF)C[C@H](C=C)CO,7

## C5H5F3O3

isomer,enthalpy above the lowest of these (kJ/mol)
O=C[C@H](O)/C=C\OC(F)(F)F,0
O=C[C@H](O)/C=C/OC(F)(F)F,1